Reaction enthalpies from bond strengths, calculated (gas phase, 298.15 K, bond dissociation enthalpies in kJ/mol, machine-learned potential, ±2 kJ/mol)

CC(C)COB(O)O + ammonia, N → CC(C)N + COB(O)O; broken C-C in CC(C)COB(O)O 363, N-H in ammonia, N 449; formed C-N in CC(C)N 360, C-H in COB(O)O 409; ΔH 812 - 769 = 43 kJ/mol